Molecules in contact, calculated (gas phase, best geometry found, against the relaxed molecules far apart, from a machine-learned potential, ±0.1 kcal/mol)

pair: interaction energy (kcal/mol), closest contact
- O=C=NCCl with C#N: -4.5, H···N 2.51 Å

10
O=C=NCCl and C#N, interaction energy -4.5 kcal/mol
O 2.3003 -0.1793 0.0104
C 1.2804 -0.6032 0.3903
N 0.3039 -1.0999 0.8955
C -1.0604 -1.1730 0.4905
Cl -1.2375 -1.7408 -1.1950
H -1.5755 -1.8892 1.1170
H -1.5264 -0.1951 0.5388
C 0.5272 2.3079 -0.7625
N -0.4627 1.9150 -0.3214
H 1.4506 2.6577 -1.1636